Calculated positions (Å) and forces (kcal/mol/Å, ±0.2), a distorted molecule. Atoms in the order of the SMILES, hydrogens last

**Cc1ccc([C@@H](O)Cl)cc1**

Energy above the relaxed shape: 91.6 kcal/mol

atom	x (Å)	y (Å)	z (Å)	Fx (kcal/mol/Å)	Fy (kcal/mol/Å)	Fz (kcal/mol/Å)
C1	-1.876	-1.437	-1.938	-152.6	99.5	95.5
C2	-0.938	-0.653	-0.980	-85.5	-40.7	-92.2
C3	-0.524	0.533	-1.419	64.1	60.8	-26.3
C4	0.454	1.147	-0.614	-32.7	-109.4	68.5
C5	0.890	0.519	0.668	-53.4	-5.0	-88.5
C6	1.855	1.248	1.425	28.2	-17.5	-30.1
O7	1.581	1.056	2.665	-32.9	-26.8	151.5
Cl8	3.502	0.676	1.176	32.6	-1.6	-20.7
C9	0.260	-0.670	1.141	-10.6	89.5	-62.3
C10	-0.742	-1.009	0.275	-41.8	-181.5	84.6
H11	-2.856	-1.848	-1.276	67.1	8.7	-34.3
H12	-1.583	-2.118	-2.590	46.8	-75.3	-54.4
H13	-2.582	-0.717	-2.586	46.5	-21.1	26.5
H14	-0.765	0.879	-2.459	6.1	-2.6	30.7
H15	0.915	1.946	-0.972	47.5	83.2	-23.9
H16	1.744	2.241	1.251	15.5	73.6	-34.8
H17	2.234	1.370	3.304	-2.5	1.8	-14.0
H18	0.212	-0.950	2.129	14.5	-19.5	42.9
H19	-1.394	-2.165	0.593	43.1	84.1	-18.8